**Heats of reaction, calculated (gas phase, 298.15 K, ±0.5 to 1.2 kcal/mol)**

reaction                                                                                        type                                                 ΔH (kcal/mol)  ΔG (kcal/mol)
CSCC(=O)ON=CB(O)O + ClCl -> O=C(CSCCl)ON=CB(O)O + Cl                                            chlorination of a saturated carbon                   -27.3          -26.1
CSCC(=O)ON=CB(O)O + OO -> CS(=O)CC(=O)ON=CB(O)O + O                                             oxidation of the sulfur atom with hydrogen peroxide  -54.0          -51.2
C#CC(C)C(=O)NC(COCO)OC(S)(Cl)n1nnnc1F + ClCl -> C#CC(C)C(=O)NC(Cl)(COCO)OC(S)(Cl)n1nnnc1F + Cl  chlorination of a saturated carbon                   -17.9          -17.0
C#CC(C)C(=O)NC(COCO)OC(S)(Cl)n1nnnc1F + O -> C#CC(C)C(=O)NC(COCO)OC(O)(S)n1nnnc1F + Cl          exchange of chlorine for hydroxyl                    -3.7           -3.6
CCOC(=O)COO + ClCl -> O=C(COO)OCCCl + Cl                                                        chlorination of a saturated carbon                   -26.3          -25.6
CCOC(=O)COO + [H][H] -> CCOC(=O)CO + O                                                          reduction of the hydroperoxide with hydrogen         -76.5          -79.3
C#Cc1nc(C(C)C)cs1 + ClCl -> C#Cc1nc(C(C)C)c(Cl)s1 + Cl                                          chlorination of the aromatic ring                    -24.8          -24.4
C#Cc1nc(C(C)C)cs1 + O[N+](=O)[O-] -> C#Cc1nc(C(C)C)c([N+](=O)[O-])s1 + O                        nitration of the aromatic ring with nitric acid      -23.3          -21.9